Molecules relaxed and distorted: computed positions (Å); atoms in the order of the SMILES, hydrogens last

## N#CCCC(=O)/C=C(/O)C1CC1

62.0 kcal/mol higher:
atom x y z
N1 -2.523 -3.526 1.481
C2 -2.697 -2.915 0.519
C3 -2.895 -1.943 -0.554
C4 -2.388 -0.475 -0.443
C5 -0.967 -0.387 -0.341
O6 -0.154 -1.292 -0.610
C7 -0.521 0.935 0.008
C8 0.681 1.326 0.264
O9 1.146 2.504 0.838
C10 1.891 0.483 -0.066
C11 3.150 0.675 0.815
C12 3.162 1.190 -0.523
H13 -2.359 -2.446 -1.563
H14 -3.877 -2.126 -0.777
H15 -2.896 -0.371 0.523
H16 -2.744 0.184 -1.128
H17 -1.389 1.578 0.499
H18 0.279 2.912 0.953
H19 1.685 -0.474 -0.286
H20 3.149 1.352 1.653
H21 3.688 -0.187 0.970
H22 3.691 0.706 -1.332
H23 3.193 2.139 -0.655

Relaxed:
atom x y z
N1 -2.478 -3.508 1.482
C2 -2.661 -2.860 0.542
C3 -2.921 -2.008 -0.619
C4 -2.505 -0.565 -0.359
C5 -0.992 -0.397 -0.341
O6 -0.278 -1.302 -0.743
C7 -0.530 0.896 0.151
C8 0.760 1.288 0.275
O9 1.071 2.516 0.752
C10 1.946 0.498 -0.055
C11 3.182 0.651 0.806
C12 3.178 1.210 -0.574
H13 -2.361 -2.405 -1.464
H14 -3.983 -2.064 -0.848
H15 -2.926 -0.200 0.578
H16 -2.898 0.076 -1.152
H17 -1.302 1.595 0.455
H18 0.260 2.987 0.962
H19 1.726 -0.479 -0.447
H20 3.122 1.350 1.625
H21 3.739 -0.253 0.997
H22 3.734 0.694 -1.342
H23 3.116 2.281 -0.676

## N#CC/C=C\c1cccc(Cl)c1

32.3 kcal/mol higher:
atom x y z
N1 -1.732 3.709 0.177
C2 -1.910 2.721 -0.271
C3 -2.008 1.372 -0.787
C4 -2.267 0.282 0.202
C5 -1.408 -0.562 0.734
C6 0.061 -0.560 0.403
C7 0.792 0.600 0.288
C8 2.184 0.347 0.020
C9 2.784 -0.835 -0.182
C10 1.937 -1.970 -0.065
Cl11 2.631 -3.543 -0.273
C12 0.601 -1.905 0.197
H13 -2.832 1.284 -1.544
H14 -1.088 1.092 -1.386
H15 -3.296 0.279 0.566
H16 -1.728 -1.228 1.480
H17 0.463 1.469 0.491
H18 2.857 1.241 -0.036
H19 3.872 -0.982 -0.442
H20 0.102 -2.769 0.284

Relaxed:
atom x y z
N1 -1.749 3.737 0.161
C2 -1.868 2.678 -0.289
C3 -2.000 1.324 -0.832
C4 -2.282 0.306 0.241
C5 -1.390 -0.550 0.749
C6 0.043 -0.624 0.420
C7 0.844 0.517 0.318
C8 2.196 0.403 0.018
C9 2.775 -0.844 -0.182
C10 1.978 -1.976 -0.063
Cl11 2.685 -3.539 -0.292
C12 0.629 -1.881 0.241
H13 -2.814 1.332 -1.558
H14 -1.081 1.082 -1.365
H15 -3.304 0.260 0.595
H16 -1.750 -1.285 1.460
H17 0.419 1.493 0.511
H18 2.808 1.291 -0.050
H19 3.824 -0.945 -0.413
H20 0.035 -2.779 0.330

## N#Cc1cccc(OP(=O)(O)O)c1

Relaxed:
atom x y z
N1 -2.860 3.461 -1.479
C2 -2.177 2.532 -1.376
C3 -1.329 1.381 -1.254
C4 -0.681 0.871 -2.380
C5 0.136 -0.242 -2.249
C6 0.312 -0.854 -1.012
C7 -0.338 -0.324 0.094
O8 -0.233 -0.920 1.343
P9 1.177 -1.170 2.015
O10 2.120 -2.010 1.292
O11 1.657 0.304 2.298
O12 0.729 -1.707 3.422
C13 -1.158 0.785 -0.004
H14 -0.824 1.345 -3.339
H15 0.638 -0.644 -3.116
H16 0.948 -1.719 -0.894
H17 2.613 0.380 2.251
H18 0.922 -2.643 3.514
H19 -1.652 1.173 0.874

251.2 kcal/mol higher:
atom x y z
N1 -2.931 3.516 -1.364
C2 -2.204 2.330 -1.492
C3 -1.195 1.281 -1.180
C4 -0.551 0.775 -2.548
C5 -0.015 -0.234 -2.171
C6 0.349 -0.641 -1.156
C7 -0.392 -0.332 0.176
O8 -0.311 -0.964 1.264
P9 1.084 -1.265 2.122
O10 2.198 -1.955 1.276
O11 1.746 0.354 2.360
O12 0.632 -1.644 3.528
C13 -1.290 0.779 0.082
H14 -0.941 1.221 -3.539
H15 0.768 -0.550 -3.080
H16 0.962 -1.563 -1.080
H17 2.692 0.413 2.267
H18 0.947 -2.675 3.483
H19 -1.643 1.208 0.823

## NCc1cccc(Br)c1

7.3 kcal/mol higher:
atom x y z
N1 0.563 1.649 -1.982
C2 -0.425 0.599 -1.712
C3 -0.231 0.010 -0.402
C4 -0.439 -1.345 -0.126
C5 -0.310 -1.913 1.143
C6 0.069 -1.089 2.194
C7 0.350 0.235 2.003
Br8 0.890 1.323 3.420
C9 0.203 0.820 0.653
H10 1.507 1.271 -2.086
H11 0.344 2.144 -2.873
H12 -0.394 -0.206 -2.454
H13 -1.415 1.025 -1.808
H14 -0.765 -1.958 -0.968
H15 -0.529 -2.963 1.319
H16 0.211 -1.516 3.185
H17 0.422 1.853 0.523

Relaxed:
atom x y z
N1 0.563 1.660 -2.001
C2 -0.409 0.603 -1.735
C3 -0.214 0.008 -0.362
C4 -0.475 -1.341 -0.136
C5 -0.335 -1.889 1.134
C6 0.077 -1.097 2.199
C7 0.342 0.246 1.960
Br8 0.911 1.337 3.397
C9 0.203 0.809 0.701
H10 1.491 1.268 -2.087
H11 0.350 2.118 -2.876
H12 -0.392 -0.212 -2.467
H13 -1.402 1.053 -1.785
H14 -0.789 -1.968 -0.962
H15 -0.538 -2.938 1.298
H16 0.198 -1.509 3.189
H17 0.421 1.852 0.532